Distorted molecules: calculated positions (Å) and forces (eV/Å, ±0.009); atoms in the order of the SMILES, hydrogens last

C=C(C)/C=C/C=C\C=C\C(=O)OC:

Energy above the relaxed shape: 2.293 eV

atom x y z Fx Fy Fz
C1 1.864 -4.832 -0.750 2.295 6.593 -0.936
C2 1.175 -3.708 -0.443 2.257 0.709 -0.951
C3 -0.186 -3.700 0.084 -0.252 -1.250 3.516
C4 1.832 -2.394 -0.684 -0.902 0.698 0.059
C5 1.232 -1.168 -0.475 3.247 -1.654 -0.576
C6 2.010 0.065 -0.734 -1.734 -1.830 -0.822
C7 1.367 1.242 -0.651 3.303 3.548 0.248
C8 0.136 1.571 -0.032 -1.286 2.603 -0.536
C9 -0.367 2.871 0.090 0.280 -3.751 0.668
C10 -1.735 3.085 0.690 5.776 1.184 -3.107
O11 -2.484 2.270 0.978 -4.128 -4.657 2.043
O12 -1.937 4.343 0.682 -2.586 3.605 1.536
C13 -3.283 4.659 1.304 4.896 4.584 -0.807
H14 2.879 -4.809 -1.125 -0.051 0.291 -0.076
H15 1.520 -5.687 -0.543 -2.833 -6.555 1.409
H16 -0.209 -3.159 1.167 -0.168 -1.296 -2.534
H17 -0.557 -4.766 0.169 0.353 1.227 0.250
H18 -0.838 -3.220 -0.578 -1.087 1.032 -0.802
H19 2.844 -2.385 -1.087 -0.151 -0.252 0.090
H20 0.276 -1.215 -0.054 -1.314 0.616 0.458
H21 2.971 -0.092 -1.265 -0.631 0.450 0.725
H22 2.022 2.193 -0.833 -1.180 -1.727 -0.101
H23 -0.503 0.773 0.201 -0.963 -0.823 0.624
H24 0.215 3.708 -0.159 0.596 0.934 -0.344
H25 -3.286 5.791 1.223 -0.009 -1.409 0.653
H26 -3.336 4.280 2.252 -0.120 -0.814 2.220
H27 -3.970 4.346 0.683 -3.608 -2.057 -2.907

C[C@@H]1C[C@@H]1N(C)C:

Energy above the relaxed shape: 0.489 eV

atom x y z Fx Fy Fz
C1 0.989 -0.596 -1.933 0.324 -0.665 0.737
C2 1.285 0.406 -0.834 1.084 2.176 -4.371
C3 1.759 0.041 0.476 0.015 -3.586 1.035
C4 0.447 0.654 0.318 -3.538 -2.003 0.287
N5 -0.766 -0.234 0.468 2.055 0.868 0.551
C6 -1.884 0.316 -0.258 0.115 0.331 0.694
C7 -1.046 -0.363 1.892 -0.385 -1.122 -0.544
H8 1.902 -1.004 -2.399 -0.231 0.429 0.195
H9 0.327 -0.239 -2.710 -0.040 0.362 -0.108
H10 0.498 -1.426 -1.455 -0.303 -0.508 0.012
H11 1.712 1.341 -1.294 -0.253 -0.915 0.750
H12 2.490 0.583 0.946 1.711 1.134 0.929
H13 1.787 -1.071 0.686 -0.150 1.458 -0.146
H14 0.275 1.642 0.636 -0.049 1.236 0.409
H15 -2.185 1.299 0.130 0.021 0.159 -0.100
H16 -2.736 -0.334 -0.141 -0.306 -0.334 -0.121
H17 -1.608 0.401 -1.289 -0.048 0.079 -0.583
H18 -0.190 -0.804 2.402 0.000 0.102 -0.069
H19 -1.312 0.567 2.372 -0.135 0.576 0.224
H20 -1.885 -1.066 1.984 0.114 0.223 0.216

C#CC/C(=C/C=C)C(=O)[N+](=O)[O-]:

Energy above the relaxed shape: 7.667 eV

atom x y z Fx Fy Fz
C1 -1.157 -1.023 2.907 -2.718 4.689 26.604
C2 -1.068 -1.165 1.864 2.231 -2.444 -21.504
C3 -0.858 -1.287 0.472 -0.745 -5.942 1.318
C4 -0.155 -0.361 -0.209 4.504 8.938 -5.399
C5 0.371 0.900 0.185 -3.337 -6.537 6.870
C6 1.186 1.776 -0.352 3.346 9.339 1.637
C7 1.572 3.093 0.378 -5.355 -10.077 3.427
C8 0.099 -0.345 -1.665 0.458 -5.115 -2.043
O9 0.709 0.060 -2.607 -0.683 1.578 1.987
N10 -0.382 -1.975 -2.234 -12.796 15.031 1.001
O11 0.211 -2.848 -2.306 9.179 -13.615 -1.372
O12 -1.666 -1.802 -2.668 3.058 -0.784 1.005
H13 -1.312 -0.674 4.042 0.518 -1.403 -3.464
H14 -1.743 -1.498 -0.029 -2.049 -0.194 -0.924
H15 -0.343 -2.295 0.312 -0.307 0.890 0.235
H16 0.250 0.800 1.385 0.456 1.478 -2.350
H17 1.399 2.008 -1.321 0.384 -0.900 -2.892
H18 1.214 2.851 1.517 1.325 1.840 -2.581
H19 2.162 3.771 -0.020 2.532 3.229 -1.558